# Computed proton affinities (gas phase, 298.15 K, ±0.5 kcal/mol)

## C#CCCC(=S)OCc1ccc(C(F)(F)F)cc1

| ion formed | atom | proton affinity (kcal/mol) |
| --- | --- | --- |
| C#CCCC(=[SH+])OCc1ccc(C(F)(F)F)cc1 | S | 205.6 |
| C#CCCC(=S)[OH+]Cc1ccc(C(F)(F)F)cc1 | O | 188.5 |

## C#CCCOC(=S)CC(=C)C

| ion formed | atom | proton affinity (kcal/mol) |
| --- | --- | --- |
| C#CCCOC(=[SH+])CC(=C)C | S | 209.3 |
| C#CCC[OH+]C(=S)CC(=C)C | O | 188.2 |

## C#CCCOC(=S)CC(C)C

| ion formed | atom | proton affinity (kcal/mol) |
| --- | --- | --- |
| C#CCCOC(=[SH+])CC(C)C | S | 208.1 |
| C#CCC[OH+]C(=S)CC(C)C | O | 183.5 |

## C#CCCOC(=S)CS(C)=O

| ion formed | atom | proton affinity (kcal/mol) |
| --- | --- | --- |
| C#CCCOC(=S)CS(C)=[OH+] | O | 218.6 |